Boat cut from silicon, H32Si20, heated, 1.5 ps at each temperature, computed

temperature (K)	bonds left from before heating	pieces	outcome
300	100%	1	holds its shape
700	100%	1	holds its shape
1100	100%	1	holds its shape
1600	100%	1	holds its shape
2200	100%	1	holds its shape

---

Bracelet cut from silicon carbide, C38H106Si39, heated, 1.5 ps at each temperature

| temperature (K) | bonds left from before heating | pieces | outcome |
| --- | --- | --- | --- |
| 300 | 100% | 1 | holds its shape |
| 700 | 100% | 1 | holds its shape |
| 1100 | 100% | 1 | holds its shape |
| 1600 | 100% | 1 | holds its shape |
| 2200 | 100% | 1 | holds its shape |

---

Dog cut from calcium oxide, Ca34O34, heated, 1.5 ps at each temperature

| temperature (K) | bonds left from before heating | pieces | outcome |
| --- | --- | --- | --- |
| 300 | 100% | 1 | bends but holds |
| 700 | 92% | 1 | bends but holds |
| 1100 | 92% | 1 | bends but holds |
| 1600 | 88% | 1 | bends but holds |
| 2200 | 82% | 1 | rearranges |